**Bond dissociation enthalpies of C#CC1CSCCC(N)(N(C)C)C1OC (calculated, isolated molecules, 298.15 K, ±0.03 eV)**

| bond | radicals formed | bond dissociation enthalpy (eV) |
| --- | --- | --- |
| C-C | [C]#C + COC1[CH]CSCCC1(N)N(C)C | 5.258 |
| C-N | C#CC1CSCC[C](N(C)C)C1OC + [NH2] (amino radical) | 3.363 |
| C-N | C#CC1CSCC[C](N)C1OC + C[N]C | 2.992 |
| C-N | C#CC1CSCCC(N)([N]C)C1OC + [CH3] (methyl radical) | 3.331 |
| C-O | C#CC1[CH]C(N)(N(C)C)CCSC1 + C[O] (methoxy radical) | 3.628 |
| C-O | C#CC1CSCCC(N)(N(C)C)C1[O] + [CH3] (methyl radical) | 3.548 |
| C-H | [C]#CC1CSCCC(N)(N(C)C)C1OC + [H] (hydrogen atom) | 5.769 |
| C-H | C#C[C]1CSCCC(N)(N(C)C)C1OC + [H] (hydrogen atom) | 3.691 |
| C-H | C#CC1[CH]SCCC(N)(N(C)C)C1OC + [H] (hydrogen atom) | 4.049 |
| C-H | C#CC1CS[CH]CC(N)(N(C)C)C1OC + [H] (hydrogen atom) | 4.043 |
| C-H | C#CC1CSC[CH]C(N)(N(C)C)C1OC + [H] (hydrogen atom) | 4.271 |
| N-H | C#CC1CSCCC([NH])(N(C)C)C1OC + [H] (hydrogen atom) | 4.430 |
| C-H | C#CC1CSCCC(N)(N([CH2])C)C1OC + [H] (hydrogen atom) | 3.994 |
| C-H | C#CC1CSCCC(N)(N(C)C)[C]1OC + [H] (hydrogen atom) | 4.131 |
| C-H | C#CC1CSCCC(N)(N(C)C)C1O[CH2] + [H] (hydrogen atom) | 4.194 |